**Computed acidities (gas phase, 298.15 K, machine-learned potential, ±2 kJ/mol)**

**CCNC(=O)C(N)C(=O)OC**

ion formed               atom  deprotonation enthalpy (kJ/mol)
CCNC(=O)[C-](N)C(=O)OC   C     1454.8
CC[N-]C(=O)C(N)C(=O)OC   N     1470.1
CCNC(=O)C([NH-])C(=O)OC  N     1562.1

**CCNC(=O)C(N)C(C)=O**

ion formed               atom  deprotonation enthalpy (kJ/mol)
CCNC(=O)[C-](N)C(C)=O    C     1441.5
CC[N-]C(=O)C(N)C(C)=O    N     1466.4
[CH2-]C(=O)C(N)C(=O)NCC  C     1482.4

**CCNC(=O)C(N)C(N)=O**

ion formed              atom  deprotonation enthalpy (kJ/mol)
CC[N-]C(=O)C(N)C(N)=O   N     1458.6
CCNC(=O)C(N)C([NH-])=O  N     1461.9
CCNC(=O)[C-](N)C(N)=O   C     1471.4
CCNC(=O)C([NH-])C(N)=O  N     1564.3

**CCNC(=O)C(N)C1CC1**

ion formed             atom  deprotonation enthalpy (kJ/mol)
CC[N-]C(=O)C(N)C1CC1   N     1493.4
CCNC(=O)C([NH-])C1CC1  N     1573.7
CCNC(=O)[C-](N)C1CC1   C     1576.2

**CCNC(=O)C(N)C=O**

ion formed           atom  deprotonation enthalpy (kJ/mol)
CCNC(=O)[C-](N)C=O   C     1427.0
CC[N-]C(=O)C(N)C=O   N     1463.4
CCNC(=O)C([NH-])C=O  N     1559.2

**CCNC(=O)C(N)CC**

ion formed          atom  deprotonation enthalpy (kJ/mol)
CC[N-]C(=O)C(N)CC   N     1493.6
CCNC(=O)[C-](N)CC   C     1580.2
CCNC(=O)C([NH-])CC  N     1580.8

**CCNC(=O)C(N)CN**

ion formed          atom  deprotonation enthalpy (kJ/mol)
CC[N-]C(=O)C(N)CN   N     1490.6
CCNC(=O)[C-](N)CN   C     1574.8
CCNC(=O)C([NH-])CN  N     1580.7

**CCNC(=O)C(N)CO**

ion formed         atom  deprotonation enthalpy (kJ/mol)
CC[N-]C(=O)C(N)CO  N     1464.0
CCNC(=O)[C-](N)CO  C     1550.5

**CCNC(=O)C(N)O**

ion formed         atom  deprotonation enthalpy (kJ/mol)
CC[N-]C(=O)C(N)O   N     1477.0
CCNC(=O)C(N)[O-]   O     1509.0
CCNC(=O)C([NH-])O  N     1574.3
CCNC(=O)[C-](N)O   C     1587.7

**CCNC(=O)C(N)OC**

ion formed          atom  deprotonation enthalpy (kJ/mol)
CC[N-]C(=O)C(N)OC   N     1489.6
CCNC(=O)C([NH-])OC  N     1558.7
CCNC(=O)[C-](N)OC   C     1590.3

**CCNC(=O)C(N)OC(C)=O**

ion formed                atom  deprotonation enthalpy (kJ/mol)
CC[N-]C(=O)C(N)OC(C)=O    N     1472.9
[CH2-]C(=O)OC(N)C(=O)NCC  C     1499.2
CCNC(=O)[C-](N)OC(C)=O    C     1561.9

**CCNC(=O)C(N)Oc1ccccc1**

ion formed                atom  deprotonation enthalpy (kJ/mol)
CC[N-]C(=O)C(N)Oc1ccccc1  N     1470.2
CCNC(=O)[C-](N)Oc1ccccc1  C     1551.6